Computed reaction thermochemistry (gas phase, 298.15 K, machine-learned potential, ±1 kcal/mol)

| reaction | heat of reaction (kcal/mol) | Gibbs energy of reaction (kcal/mol) |
| --- | --- | --- |
| COC(=O)c1cccc(S(=O)(=O)NCC(C)C)c1 + chlorine (ClCl) = COC(=O)c1cccc(S(=O)(=O)NCC(C)CCl)c1 + hydrogen chloride (Cl) | -29.1 | -28.0 |
| COC(=O)c1cccc(S(=O)(=O)NCC(C)C)c1 + methane (C) = methyl formate (COC=O) + Cc1cccc(S(=O)(=O)NCC(C)C)c1 | 9.0 | 5.9 |